Bonds broken and formed, computed (gas phase, 298.15 K, bond dissociation enthalpies in kcal/mol, from a machine-learned potential, ±0.5 kcal/mol):

C1=CNCC1 + CCl (chloromethane) → C (methane) + ClC1CC=CN1; broken H-C in C1=CNCC1 89.7, C-Cl in CCl (chloromethane) 83.6; formed H-C in C (methane) 104.7, C-Cl in ClC1CC=CN1 79.7; ΔH 173.3 - 184.4 = -11.1 kcal/mol

CC(=O)N1C=CCC1 + S (hydrogen sulfide) → CS (methanethiol) + O=CN1C=CCC1; broken C-C in CC(=O)N1C=CCC1 87.8, S-H in S (hydrogen sulfide) 90.9; formed C-S in CS (methanethiol) 74.4, C-H in O=CN1C=CCC1 94.3; ΔH 178.7 - 168.7 = 10.0 kcal/mol

COCN1C=CCC1 + OO (hydrogen peroxide) → COCO + ON1C=CCC1; broken C-N in COCN1C=CCC1 65.9, O-O in OO (hydrogen peroxide) 50.1; formed C-O in COCO 97.7, N-O in ON1C=CCC1 45.5; ΔH 116.0 - 143.2 = -27.2 kcal/mol